**Calculated conformers (gas phase, atoms numbered as in the SMILES, hydrogens last, ±0.4 kJ/mol)**

**c1ccc2c(OC[C@H]3CCNCC[C@H]4CCC[C@H]43)cncc2c1**

conformer	shape	ΔE (kJ/mol)
1	C4-C5-O6-C7 180°; C5-O6-C7-C8 -179°; O6-C7-C8-C9 65°	0.0
2	C4-C5-O6-C7 176°; C5-O6-C7-C8 -176°; O6-C7-C8-C9 74°	7.6
3	C4-C5-O6-C7 -90°; C5-O6-C7-C8 180°; O6-C7-C8-C9 64°	12.8
4	C4-C5-O6-C7 -177°; C5-O6-C7-C8 180°; O6-C7-C8-C9 -53°	17.1

**c1ccc2c(OC[C@H]3CCNCC[C@H]4CCC[C@@H]43)cncc2c1**

conformer	shape	ΔE (kJ/mol)
1	C4-C5-O6-C7 177°; C5-O6-C7-C8 -177°; O6-C7-C8-C9 54°	0.0
2	C4-C5-O6-C7 -176°; C5-O6-C7-C8 176°; O6-C7-C8-C9 -73°	0.9
3	C4-C5-O6-C7 173°; C5-O6-C7-C8 -74°; O6-C7-C8-C9 167°	7.2
4	C4-C5-O6-C7 180°; C5-O6-C7-C8 180°; O6-C7-C8-C9 57°	14.4
5	C4-C5-O6-C7 178°; C5-O6-C7-C8 -178°; O6-C7-C8-C9 57°	18.5

**c1ccc2c(OC[C@H]3CCNCC[C@@H]4CCC[C@@H]43)cncc2c1**

conformer	shape	ΔE (kJ/mol)
1	C4-C5-O6-C7 179°; C5-O6-C7-C8 -178°; O6-C7-C8-C9 64°	0.0
2	C4-C5-O6-C7 179°; C5-O6-C7-C8 180°; O6-C7-C8-C9 58°	2.9
3	C4-C5-O6-C7 179°; C5-O6-C7-C8 180°; O6-C7-C8-C9 172°	5.6
4	C4-C5-O6-C7 174°; C5-O6-C7-C8 -75°; O6-C7-C8-C9 175°	6.4
5	C4-C5-O6-C7 -178°; C5-O6-C7-C8 177°; O6-C7-C8-C9 154°	7.5

**c1ccc2c(OCc3nn[nH]n3)csc2c1**

conformer	shape	ΔE (kJ/mol)
1	C4-C5-O6-C7 177°; C5-O6-C7-C8 75°; O6-C7-C8-N9 -110°	0.0
2	C4-C5-O6-C7 179°; C5-O6-C7-C8 78°; O6-C7-C8-N9 74°	1.8
3	C4-C5-O6-C7 -180°; C5-O6-C7-C8 -179°; O6-C7-C8-N9 -84°	2.7
4	C4-C5-O6-C7 79°; C5-O6-C7-C8 59°; O6-C7-C8-N9 64°	10.9

**c1ccc2c(OCc3nnns3)cnnc2c1**

conformer	shape	ΔE (kJ/mol)
1	C4-C5-O6-C7 180°; C5-O6-C7-C8 179°; O6-C7-C8-N9 178°	0.0
2	C4-C5-O6-C7 178°; C5-O6-C7-C8 -73°; O6-C7-C8-N9 151°	1.1
3	C4-C5-O6-C7 174°; C5-O6-C7-C8 -81°; O6-C7-C8-N9 -128°	5.4

**c1ccc2c(Oc3ccc4c(c3)CCCC4)cccc2c1**

conformer	shape	ΔE (kJ/mol)
1	C4-C5-O6-C7 -171°; C5-O6-C7-C8 -102°	0.0
2	C4-C5-O6-C7 81°; C5-O6-C7-C8 -171°	0.1
3	C4-C5-O6-C7 -163°; C5-O6-C7-C8 -117°	0.3
4	C4-C5-O6-C7 162°; C5-O6-C7-C8 -63°	0.3
5	C4-C5-O6-C7 -79°; C5-O6-C7-C8 -12°	1.0